# Calculated enthalpies of isomers (gas phase, 298.15 K)

## C9H11N3OS (±1 kJ/mol)

isomer: relative enthalpy (kJ/mol)
c1nnc2c(n1)O[C@@H]1CCSCC[C@H]21: 10
c1nnc2c(n1)O[C@@H]1CCSCC[C@@H]21: 0

## C8H7N3 (±2 kJ/mol)

C=Cc1ccc(N=[N+]=[N-])cc1: 156
c1cc(-c2cc[nH]n2)ccn1: 0
CC#Cc1cc(CC#N)n[nH]1: 158
c1cc(-c2ccn[nH]2)ccn1: 6
N#Cc1cnc(C2CC2)cn1: 86
N#Cc1ncc(C2CC2)cn1: 90

## C6H5NO (±0.8 kJ/mol)

C#CC/C(O)=C/C#N: 0
C#CC/C(O)=C\C#N: 8